Reaction enthalpies from bond strengths, calculated (isolated molecules, 298.15 K, bond dissociation enthalpies in kJ/mol, ±2 kJ/mol)

O=C(Cl)c1nnns1 + N (ammonia) → Nc1nnns1 + O=CCl; broken C-C in O=C(Cl)c1nnns1 397.2, N-H in N (ammonia) 448.6; formed C-N in Nc1nnns1 463.9, C-H in O=CCl 381.5; ΔH 845.8 - 845.4 = 0.4 kJ/mol